# Bond lengths and angles, computed (isolated molecules, atoms numbered as in the SMILES, hydrogens last)

## COc1ccc(/C=C(/O)CS(C)(=O)=O)cc1

bond	length (Å)
C1-O2	1.414
O2-C3	1.358
C3:C4	1.397
C4:C5	1.382
C5:C6	1.403
C6-C7	1.472
C7=C8	1.340
C8-O9	1.362
C8-C10	1.499
C10-S11	1.781
S11-C12	1.763
S11=O13	1.443
S11=O14	1.430
C6:C15	1.392
C15:C16	1.395
C16:C3	1.391

angle	value (degrees)
C1-O2-C3	116.9
O2-C3-C4	115.8
O2-C3-C16	124.6
C4-C3-C16	119.6
C3-C4-C5	120.1
C4-C5-C6	121.4
C5-C6-C7	119.7
C5-C6-C15	117.6
C7-C6-C15	122.7
C6-C7-C8	125.9
C7-C8-O9	119.6
C7-C8-C10	124.4
O9-C8-C10	116.0
C8-C10-S11	112.4

## COc1ccc(/C=C(\O)CS(C)(=O)=O)cc1

bond	length (Å)
C1-O2	1.414
O2-C3	1.359
C3:C4	1.396
C4:C5	1.381
C5:C6	1.405
C6-C7	1.460
C7=C8	1.344
C8-O9	1.359
C8-C10	1.498
C10-S11	1.782
S11-C12	1.763
S11=O13	1.444
S11=O14	1.430
C6:C15	1.397
C15:C16	1.393
C16:C3	1.392

angle	value (degrees)
C1-O2-C3	116.9
O2-C3-C4	115.8
O2-C3-C16	124.6
C4-C3-C16	119.5
C3-C4-C5	119.9
C4-C5-C6	121.8
C5-C6-C7	117.8
C5-C6-C15	117.5
C7-C6-C15	124.6
C6-C7-C8	129.3
C7-C8-O9	122.6
C7-C8-C10	121.1
O9-C8-C10	116.2
C8-C10-S11	112.9

## COc1ccc(C/C(O)=C/CC(C)=O)cc1

bond	length (Å)
C1-O2	1.414
O2-C3	1.361
C3:C4	1.396
C4:C5	1.384
C5:C6	1.398
C6-C7	1.501
C7-C8	1.502
C8-O9	1.356
C8=C10	1.341
C10-C11	1.510
C11-C12	1.512
C12-C13	1.500
C12=O14	1.219
C6:C15	1.388
C15:C16	1.395
C16:C3	1.391

angle	value (degrees)
C1-O2-C3	116.8
O2-C3-C4	115.8
O2-C3-C16	124.5
C4-C3-C16	119.7
C3-C4-C5	120.0
C4-C5-C6	121.3
C5-C6-C7	120.9
C5-C6-C15	118.0
C7-C6-C15	121.1
C6-C7-C8	114.9
C7-C8-O9	110.5
C7-C8-C10	125.1
O9-C8-C10	124.4
C8-C10-C11	122.7

## COc1ccc(C/C(O)=C/N(C)C)cc1

bond	length (Å)
C1-O2	1.413
O2-C3	1.361
C3:C4	1.391
C4:C5	1.396
C5:C6	1.388
C6-C7	1.502
C7-C8	1.496
C8-O9	1.358
C8=C10	1.338
C10-N11	1.431
N11-C12	1.458
N11-C13	1.458
C6:C14	1.398
C14:C15	1.383
C15:C3	1.396

angle	value (degrees)
C1-O2-C3	116.8
O2-C3-C4	124.5
O2-C3-C15	115.8
C4-C3-C15	119.7
C3-C4-C5	119.4
C4-C5-C6	121.7
C5-C6-C7	121.2
C5-C6-C14	118.0
C7-C6-C14	120.8
C6-C7-C8	113.9
C7-C8-O9	112.6
C7-C8-C10	126.7
O9-C8-C10	120.7
C8-C10-N11	118.1

## COc1ccc(C/C(O)=C/[N+](=O)[O-])cc1

bond	length (Å)
C1-O2	1.415
O2-C3	1.357
C3:C4	1.397
C4:C5	1.383
C5:C6	1.397
C6-C7	1.501
C7-C8	1.500
C8-O9	1.325
C8=C10	1.354
C10-N11	1.419
N11=O12	1.219
N11-O13	1.249
C6:C14	1.388
C14:C15	1.394
C15:C3	1.392

angle	value (degrees)
C1-O2-C3	116.9
O2-C3-C4	115.8
O2-C3-C15	124.5
C4-C3-C15	119.7
C3-C4-C5	120.0
C4-C5-C6	121.1
C5-C6-C7	120.8
C5-C6-C14	118.2
C7-C6-C14	120.9
C6-C7-C8	115.2
C7-C8-O9	112.9
C7-C8-C10	122.5
O9-C8-C10	124.7
C8-C10-N11	122.0

## CP(C)/C=C(\O)CC(C)(C)C

bond	length (Å)
C1-P2	1.835
P2-C3	1.835
P2-C4	1.798
C4=C5	1.346
C5-O6	1.358
C5-C7	1.496
C7-C8	1.544
C8-C9	1.527
C8-C10	1.526
C8-C11	1.526

angle	value (degrees)
C1-P2-C3	99.5
C1-P2-C4	100.8
C3-P2-C4	100.9
P2-C4-C5	121.5
C4-C5-O6	123.4
C4-C5-C7	124.5
O6-C5-C7	112.1
C5-C7-C8	115.8
C7-C8-C9	107.2
C7-C8-C10	111.4
C7-C8-C11	110.3
C9-C8-C10	109.1
C9-C8-C11	109.1
C10-C8-C11	109.6